**Calculated isomers of C11H21N (gas phase, 298.15 K, machine-learned potential, ±0.2 kcal/mol)**

isomer                         relative enthalpy (kcal/mol)
CC(C)[C@@H]1CCC=C[C@@H]1N(C)C  2.3
CC(C)[C@@H]1CCC=C[C@H]1N(C)C   0.0